# Enthalpies of isomers, computed (gas phase, 298.15 K)

## C3H8N2O (±0.16 kcal/mol)

isomer	enthalpy above the lowest of these (kcal/mol)
NC/C=N/CO	0.0
NC/C=N\CO	3.0

## C6H6F3N3O2 (±0.6 kcal/mol)

isomer	enthalpy above the lowest of these (kcal/mol)
CCOc1ncnnc1OC(F)(F)F	15.6
COc1ncc(NOC(F)(F)F)cn1	29.3
CC(=O)c1nnc(OC(F)(F)F)n1C	0.0
OCCc1ncc(OC(F)(F)F)nn1	15.9

## C9H14F2N4OS (±0.3 kcal/mol)

isomer	enthalpy above the lowest of these (kcal/mol)
NN(C(F)F)[C@H](Nc1ccsn1)[C@@H]1C[C@@H]1CO	0.0
NN(C(F)F)[C@H](Nc1ccsn1)[C@H]1C[C@@H]1CO	1.7
NN(C(F)F)[C@H](Nc1ccsn1)[C@@H]1C[C@H]1CO	0.8
NN(C(F)F)[C@H](Nc1ccsn1)[C@H]1C[C@H]1CO	2.9

## C6H5BrN2O (±0.2 kcal/mol)

isomer	enthalpy above the lowest of these (kcal/mol)
O/N=C/c1cccc(Br)n1	0.0
O/N=C\c1cccc(Br)n1	2.0